Distorted molecules: calculated positions (nm) and forces (kJ/mol/nm, ±9); atoms in the order of the SMILES, hydrogens last

# CC(=O)N/C=C\Br

Energy above the relaxed shape: 279.1 kJ/mol

atom x y z Fx Fy Fz
C1 0.1595 0.0086 0.1447 -3706 3687 3883
C2 0.0269 0.0664 0.0753 4870 598 2406
O3 -0.0013 0.1812 0.1013 -1317 -229 -371
N4 -0.0100 -0.0101 -0.0259 990 -4401 -413
C5 -0.1186 0.0170 -0.0973 806 9640 6056
C6 -0.1702 -0.0361 -0.1915 -6714 -5687 -9897
Br7 -0.1050 -0.2133 -0.2393 -94 166 -121
H8 0.1715 -0.0897 0.1455 873 -4130 -1237
H9 0.1350 0.0116 0.2683 829 857 -3032
H10 0.2405 0.0721 0.1151 456 21 149
H11 0.0316 -0.1116 -0.0364 -1069 2812 381
H12 -0.1631 0.1319 -0.0790 1258 -2969 11
H13 -0.2676 -0.0102 -0.2608 2814 -366 2182

# C[Si](C)(C)CC(=N)c1ccncc1

Energy above the relaxed shape: 328.4 kJ/mol

atom x y z Fx Fy Fz
C1 -0.0059 0.0338 -0.1927 9 1552 -2822
Si2 -0.1483 0.0199 -0.0831 172 -2286 -294
C3 -0.2707 0.1408 -0.1293 -5259 2255 -1136
C4 -0.2206 -0.1563 -0.1032 -1719 1869 -713
C5 -0.0979 0.0420 0.0969 -5055 2557 601
C6 -0.0080 -0.0493 0.1479 3750 -3475 -439
N7 -0.0329 -0.1699 0.1972 -1105 2728 -97
C8 0.1398 -0.0111 0.1033 -546 -7533 4293
C9 0.1906 0.1083 0.0889 -2263 3534 -808
C10 0.3224 0.1212 0.0698 5113 1478 -630
N11 0.4266 0.0214 0.0768 -3109 1821 204
C12 0.3781 -0.0972 0.1157 -4710 3036 -249
C13 0.2352 -0.1151 0.1383 -375 -1220 -1818
H14 0.0722 -0.0271 -0.1562 822 -1284 -188
H15 0.0419 0.1331 -0.1839 -395 -42 -227
H16 -0.0340 0.0195 -0.3090 795 25 2656
H17 -0.3171 0.1343 -0.2388 1343 -254 1953
H18 -0.2412 0.2462 -0.1228 465 -177 -19
H19 -0.3764 0.1490 -0.0693 2439 -685 -890
H20 -0.1577 -0.2376 -0.0817 663 -891 984
H21 -0.2557 -0.1794 -0.2062 265 625 337
H22 -0.3159 -0.1483 -0.0453 713 -751 -11
H23 -0.2036 0.0199 0.1450 1596 690 -594
H24 -0.0728 0.1485 0.1197 -296 -696 -237
H25 -0.1379 -0.1669 0.2191 1593 -393 -448
H26 0.1095 0.1861 0.0874 1735 126 -247
H27 0.3608 0.2265 0.0500 -234 -1580 196
H28 0.4440 -0.1699 0.1333 2305 -2727 550
H29 0.1852 -0.2180 0.1553 1291 1699 93

# C=CCC1=C[C@@H]1C(=O)O

Energy above the relaxed shape: 84.0 kJ/mol

atom x y z Fx Fy Fz
C1 0.1442 0.2193 0.0425 4075 354 2419
C2 0.0438 0.1548 0.0866 -5308 -2674 -333
C3 -0.0909 0.1359 -0.0058 1381 2246 2364
C4 -0.1177 -0.0053 -0.0272 -828 147 47
C5 -0.1979 -0.1059 -0.0202 1979 102 -1019
C6 -0.0597 -0.1292 -0.0856 92 -101 -692
C7 0.0439 -0.1998 -0.0107 -313 383 4267
O8 0.0427 -0.1951 0.1147 576 -477 -2551
O9 0.1381 -0.2653 -0.0788 -243 209 -382
H10 0.2333 0.2193 0.1124 -833 414 -1166
H11 0.1507 0.2613 -0.0509 144 959 -1839
H12 0.0349 0.1000 0.1822 350 539 -557
H13 -0.1709 0.1910 0.0552 684 -1100 -998
H14 -0.0758 0.1944 -0.0984 -34 -522 297
H15 -0.2852 -0.1601 -0.0058 -1168 -491 395
H16 -0.0406 -0.1376 -0.1916 -583 100 -383
H17 0.1997 -0.2985 -0.0127 30 -89 132

# O=C[C@@H](/C=C\Oc1ccccc1)[N+](=O)[O-]

Energy above the relaxed shape: 46.7 kJ/mol

atom x y z Fx Fy Fz
O1 0.3787 0.1169 0.1488 -870 204 556
C2 0.2831 0.1677 0.2037 1535 1603 -148
C3 0.1457 0.1142 0.1998 -1283 -2580 685
C4 0.1372 -0.0352 0.1694 1685 652 961
C5 0.0496 -0.0844 0.0836 -450 834 125
O6 -0.0492 -0.0036 0.0305 227 -1001 -417
C7 -0.1007 -0.0472 -0.0919 282 429 -528
C8 -0.0204 -0.1090 -0.1901 -605 356 1088
C9 -0.0757 -0.1417 -0.3128 -881 793 848
C10 -0.2064 -0.1109 -0.3454 35 1224 3963
C11 -0.2859 -0.0485 -0.2451 474 224 -193
C12 -0.2328 -0.0116 -0.1206 459 -900 -610
N13 0.0796 0.1466 0.3355 895 -1001 -17
O14 0.0573 0.2647 0.3523 -349 201 367
O15 0.0658 0.0547 0.4164 -115 936 -566
H16 0.2892 0.2697 0.2548 160 -995 -344
H17 0.0833 0.1680 0.1324 -230 602 -686
H18 0.2158 -0.1009 0.2157 -1074 695 -594
H19 0.0493 -0.1881 0.0602 -285 -564 -365
H20 0.0828 -0.1304 -0.1679 144 -38 -53
H21 -0.0157 -0.1861 -0.3833 1283 -972 -1447
H22 -0.2497 -0.1338 -0.4337 -1004 -714 -2614
H23 -0.3893 -0.0209 -0.2631 131 -172 -193
H24 -0.2925 0.0362 -0.0458 -165 185 183

# OCc1ccnc(Oc2ccccc2)n1

Energy above the relaxed shape: 39.6 kJ/mol

atom x y z Fx Fy Fz
O1 0.1251 0.2506 0.0020 -63 -29 -19
C2 -0.0017 0.3041 -0.0238 -145 118 -40
C3 -0.1082 0.1979 -0.0342 1970 -1267 494
C4 -0.2376 0.2169 -0.0602 -2145 6573 -1035
C5 -0.3277 0.1192 -0.0675 -830 -2305 68
N6 -0.2888 -0.0070 -0.0483 -162 -527 20
C7 -0.1596 -0.0223 -0.0229 17 50 -5
O8 -0.1224 -0.1499 -0.0033 33 -85 6
C9 0.0127 -0.1756 0.0189 -32 21 -7
C10 0.0560 -0.1954 0.1489 29 -11 -15
C11 0.1894 -0.2277 0.1711 -6 5 -39
C12 0.2773 -0.2398 0.0640 6 -5 18
C13 0.2316 -0.2202 -0.0660 0 9 19
C14 0.0984 -0.1881 -0.0893 -16 -8 15
N15 -0.0670 0.0728 -0.0146 449 -375 122
H16 0.1131 0.1548 0.0091 0 -12 7
H17 -0.0001 0.3609 -0.1173 -2 -5 7
H18 -0.0301 0.3736 0.0558 -5 2 -3
H19 -0.2751 0.3282 -0.0779 797 -2320 374
H20 -0.4330 0.1333 -0.0884 107 166 5
H21 -0.0142 -0.1856 0.2304 -14 5 14
H22 0.2245 -0.2435 0.2720 7 -1 17
H23 0.3809 -0.2648 0.0816 -10 2 -3
H24 0.2995 -0.2299 -0.1494 13 -5 -15
H25 0.0607 -0.1726 -0.1893 3 3 -4

# C=CC[C@@H]1CC[C@H](OC(C)=O)C1=O

Energy above the relaxed shape: 274.8 kJ/mol

atom x y z Fx Fy Fz
C1 0.3407 -0.0413 0.2494 4483 -492 584
C2 0.3004 -0.1054 0.1425 654 -1205 -1058
C3 0.1572 -0.1166 0.1119 1207 -520 -3807
C4 0.1303 -0.0417 -0.0238 -824 425 126
C5 0.1350 0.1225 -0.0099 -2414 -5273 1878
C6 -0.0085 0.1599 0.0047 -209 -8066 2224
C7 -0.0865 0.0610 -0.0927 450 931 2505
O8 -0.2229 0.0513 -0.0582 -529 -259 -1014
C9 -0.3006 0.0102 -0.1611 490 1361 -4126
C10 -0.4438 -0.0084 -0.1106 1584 1496 -2247
O11 -0.2628 0.0111 -0.2863 -1518 -403 5659
C12 -0.0243 -0.0751 -0.0631 6003 7206 -360
O13 -0.0642 -0.1795 -0.0770 -3338 -6351 -482
H14 0.4545 -0.0407 0.2765 -2172 192 -535
H15 0.2771 -0.0050 0.3228 -1165 786 985
H16 0.3733 -0.1585 0.0712 -1124 1025 1114
H17 0.0928 -0.0792 0.1824 -1247 812 1920
H18 0.1338 -0.2197 0.0887 -277 -343 229
H19 0.2004 -0.0808 -0.1055 -991 488 1078
H20 0.1681 0.1491 -0.0971 2143 2028 -4596
H21 0.2002 0.1419 0.0672 1191 921 1626
H22 -0.0240 0.2513 -0.0098 -1553 7251 -1430
H23 -0.0392 0.1358 0.1103 -12 191 -885
H24 -0.0749 0.0969 -0.1924 168 -235 -877
H25 -0.4768 0.0818 -0.0629 85 213 629
H26 -0.4459 -0.0929 -0.0525 -360 -1726 1526
H27 -0.5014 -0.0180 -0.1989 -725 -449 -664

# CN(C)CC(=O)/C=C/[Si](C)(C)C

Energy above the relaxed shape: 1138.5 kJ/mol

atom x y z Fx Fy Fz
C1 0.1790 0.1184 -0.2550 4188 -4097 5290
N2 0.2042 -0.0492 -0.1990 -11209 7005 2089
C3 0.3098 -0.0880 -0.2465 11616 6554 -7394
C4 0.0831 -0.1236 -0.2544 269 14866 -526
C5 -0.0335 -0.0611 -0.1884 -5623 -3312 1223
O6 -0.1486 -0.0872 -0.2399 3479 1577 495
C7 -0.0428 -0.0403 -0.0339 8984 -1347 -8410
C8 -0.1475 -0.0192 0.0180 -11635 3519 8026
Si9 -0.1349 0.0113 0.2139 -7045 3018 -2612
C10 -0.2229 0.2070 0.2410 -3061 -7226 1387
C11 0.0197 0.0243 0.2792 1119 5032 4899
C12 -0.2632 -0.1019 0.2921 -3094 5045 -612
H13 0.1644 0.1554 -0.3439 394 228 -5954
H14 0.2563 0.1750 -0.2032 430 -442 -224
H15 0.0973 0.1572 -0.2173 -4422 926 2960
H16 0.3425 -0.1694 -0.2178 2732 -8056 2676
H17 0.3380 -0.0765 -0.3603 -953 -394 1241
H18 0.4162 -0.0074 -0.2051 -2612 -1980 -758
H19 0.0736 -0.0819 -0.3478 -61 -818 -2912
H20 0.0931 -0.2074 -0.2310 1102 -12777 2558
H21 0.0487 -0.0464 0.0139 1709 -254 909
H22 -0.2554 0.0087 -0.0192 2394 -993 6
H23 -0.3221 0.1828 0.1897 735 246 904
H24 -0.1855 0.2703 0.1773 2594 3994 -2313
H25 -0.2426 0.2169 0.3483 425 761 -471
H26 0.0660 -0.0578 0.2636 3418 -5758 -321
H27 0.0126 0.0481 0.4002 335 -581 -3106
H28 0.0835 0.0965 0.2289 -273 520 192
H29 -0.2786 -0.0937 0.3940 474 636 2459
H30 -0.2427 -0.1947 0.2811 1465 -6213 -1081
H31 -0.3776 -0.0939 0.2675 2125 320 -620